Isomers of C6H12O3S (computed, gas phase, 298.15 K, machine-learned potential, ±0.8 kJ/mol)

| isomer | relative enthalpy (kJ/mol) |
| --- | --- |
| C[C@@H]1C[C@@H](S(C)(=O)=O)CO1 | 2.1 |
| C[C@@H]1C[C@H](S(C)(=O)=O)CO1 | 0.0 |